Bond strengths, calculated (isolated molecules, 298.15 K, some bonds left out, from a machine-learned potential, ±2 kJ/mol)

**CP(C)CC(C=O)=NO**

bond: radicals formed; bond dissociation enthalpy (kJ/mol)
C-C: [CH2]P(C)C + O=C[C]=NO; 407
C-H: [CH2]P(C)CC(C=O)=NO + hydrogen atom ([H]); 406
C-H: CP(C)CC([C]=O)=NO + hydrogen atom ([H]); 389
C-C: CP(C)C[C]=NO + formyl radical ([CH]=O); 381
C-H: CP(C)[CH]C(C=O)=NO + hydrogen atom ([H]); 378
O-H: CP(C)CC(C=O)=N[O] + hydrogen atom ([H]); 347
C-P: methyl radical ([CH3]) + C[P]CC(C=O)=NO; 313
N-O: CP(C)CC(=[N])C=O + hydroxyl radical ([OH]); 270
C-P: C[P]C + [CH2]C(C=O)=NO; 262

**COOC1CCCC1CO**

O-H: COOC1CCCC1C[O] + hydrogen atom ([H]); 443
C-H: COOC1CC[CH]C1CO + hydrogen atom ([H]); 406
C-H: COOC1[CH]CCC1CO + hydrogen atom ([H]); 406
C-H: COOC1C[CH]CC1CO + hydrogen atom ([H]); 405
C-O: [CH2]C1CCCC1OOC + hydroxyl radical ([OH]); 400
C-H: COOC1CCC[C]1CO + hydrogen atom ([H]); 399
C-H: COOC1CCCC1[CH]O + hydrogen atom ([H]); 391
C-C: COOC1[CH]CCC1 + [CH2]O; 356
C-O: CO[O] + OCC1[CH]CCC1; 291
C-O: methyl radical ([CH3]) + [O]OC1CCCC1CO; 279
O-O: methoxy radical (C[O]) + [O]C1CCCC1CO; 160